**Computed conformers (isolated molecules, atoms numbered as in the SMILES, hydrogens last, ±0.004 eV)**

**O=CCC(=O)/N=C/S**

conformer: shape | ΔE (eV)
1: O1-C2-C3-C4 -4°; C2-C3-C4-O5 106°; C3-C4-N6-C7 134°; N6-C7-S8-H13 -2° | 0.000
2: O1-C2-C3-C4 134°; C2-C3-C4-O5 4°; C3-C4-N6-C7 150°; N6-C7-S8-H13 -1° | 0.013
3: O1-C2-C3-C4 -4°; C2-C3-C4-O5 105°; C3-C4-N6-C7 129°; N6-C7-S8-H13 178° | 0.023
4: O1-C2-C3-C4 -142°; C2-C3-C4-O5 -52°; C3-C4-N6-C7 149°; N6-C7-S8-H13 -2° | 0.028
5: O1-C2-C3-C4 131°; C2-C3-C4-O5 4°; C3-C4-N6-C7 150°; N6-C7-S8-H13 180° | 0.043

**O=CCC(=O)/N=C\S**

1: O1-C2-C3-C4 -4°; C2-C3-C4-O5 102°; C3-C4-N6-C7 128°; N6-C7-S8-H13 5° | 0.000
2: O1-C2-C3-C4 130°; C2-C3-C4-O5 8°; C3-C4-N6-C7 128°; N6-C7-S8-H13 12° | 0.029
3: O1-C2-C3-C4 -4°; C2-C3-C4-O5 104°; C3-C4-N6-C7 166°; N6-C7-S8-H13 -174° | 0.033
4: O1-C2-C3-C4 133°; C2-C3-C4-O5 -9°; C3-C4-N6-C7 -142°; N6-C7-S8-H13 -12° | 0.044
5: O1-C2-C3-C4 -125°; C2-C3-C4-O5 131°; C3-C4-N6-C7 150°; N6-C7-S8-H13 10° | 0.046